**Reaction enthalpies from bond strengths (computed, gas phase, 298.15 K, bond dissociation enthalpies in kJ/mol, from a machine-learned potential, ±2 kJ/mol)**

CC1CC(C(F)(F)F)CCC1=O + water (O) -> OC(F)(F)F + CC1CCCCC1=O; broken C-C in CC1CC(C(F)(F)F)CCC1=O 418.8, O-H in water (O) 496.4; formed C-O in OC(F)(F)F 479.6, C-H in CC1CCCCC1=O 415.7; ΔH 915.2 - 895.3 = 19.9 kJ/mol

C=CC(Cc1ccc(C#N)cc1)N=O + hydrogen peroxide (OO) -> C=CC(O)Cc1ccc(C#N)cc1 + O=NO; broken C-N in C=CC(Cc1ccc(C#N)cc1)N=O 108.8, O-O in hydrogen peroxide (OO) 209.5; formed C-O in C=CC(O)Cc1ccc(C#N)cc1 345.2, N-O in O=NO 207.5; ΔH 318.3 - 552.7 = -234.4 kJ/mol